**Calculated reaction enthalpies from bond strengths (gas phase, 298.15 K, bond dissociation enthalpies in kcal/mol, ±0.6 kcal/mol)**

NCc1cccc(C=CCF)c1 + ClCl → FCC=Cc1cccc(Cl)c1 + NCCl; broken C-C in NCc1cccc(C=CCF)c1 95.4, Cl-Cl in ClCl 57.8; formed C-Cl in FCC=Cc1cccc(Cl)c1 96.9, C-Cl in NCCl 81.9; ΔH 153.2 - 178.8 = -25.6 kcal/mol